## Reaction enthalpies from bond strengths, computed (gas phase, 298.15 K, bond dissociation enthalpies in kcal/mol, from a machine-learned potential, ±0.5 kcal/mol)

NC(=O)Nc1ccccc1 + ammonia, N → NNC(N)=O + benzene, c1ccccc1
Broken: N-C in NC(=O)Nc1ccccc1 105.5, N-H in ammonia, N 107.2
Formed: N-N in NNC(N)=O 72.7, C-H in benzene, c1ccccc1 112.6
ΔH = 212.7 - 185.3 = 27.4 kcal/mol